Proton affinities (calculated, gas phase, 298.15 K, from a machine-learned potential, ±0.4 kcal/mol)

**C#CCC(=O)CF**

ion formed,atom,proton affinity (kcal/mol)
C#CCC(=[OH+])CF,O,190.9

**CC(=O)c1ccc(C(C)C)nn1**

ion formed,atom,proton affinity (kcal/mol)
CC(=O)c1ccc(C(C)C)[nH+]n1,N,222.6
CC(=O)c1ccc(C(C)C)n[nH+]1,N,222.2
CC(=[OH+])c1ccc(C(C)C)nn1,O,205.6

**O=C(CF)C[N+](=O)[O-]**

ion formed,atom,proton affinity (kcal/mol)
O=[N+]([O-])CC(=[OH+])CF,O,175.8

**CCCC(N)C#N**

ion formed,atom,proton affinity (kcal/mol)
CCCC([NH3+])C#N,N,203.9
CCCC(N)C#[NH+],N,191.5